Deprotonation enthalpies of C=C(C#CC)C=CN (computed, gas phase, 298.15 K, ±0.5 kcal/mol)

{"ion_formed": "C=C(C#CC)C=C[NH-]", "atom": "N", "deprotonation_enthalpy_kcal_per_mol": 361.3}